**Isomers, computed (gas phase, 298.15 K)**

C16H15FO (±3 kJ/mol):

isomer,relative enthalpy (kJ/mol)
O=CC[C@@H](Cc1ccc(F)cc1)c1ccccc1,0.0
O[C@@H](/C=C/c1ccc(F)cc1)Cc1ccccc1,32.1
COc1ccc(/C=C(/C)c2ccc(F)cc2)cc1,59.0
Fc1ccc(/C=C\OCCc2ccccc2)cc1,62.2
COc1ccc(C/C=C/c2ccc(F)cc2)cc1,70.4
COc1ccc([C@@H]2C[C@H]2c2ccc(F)cc2)cc1,99.4

C13H18BrNOS (±1.1 kJ/mol):

isomer,relative enthalpy (kJ/mol)
Cc1c(Br)cccc1N[C@@H](CO)[C@H]1CCSC1,0.0
Cc1c(Br)cccc1N[C@@H](CO)[C@@H]1CCSC1,0.2

C5H12ClNO2 (±0.8 kJ/mol):

isomer,relative enthalpy (kJ/mol)
NC[C@@H](O)[C@H](O)CCCl,0.0
NC[C@@H](O)[C@@H](O)CCCl,3.1

C7H10O3 (±0.8 kJ/mol):

isomer,relative enthalpy (kJ/mol)
C=COC/C=C/CC(=O)O,0.0
C=COC/C=C\CC(=O)O,6.7

C10H8FNO (±1 kJ/mol):

isomer,relative enthalpy (kJ/mol)
N#C[C@@H](O)/C=C/c1ccc(F)cc1,0.0
N#C[C@@H](O)/C=C\c1ccc(F)cc1,10.1

C3H6FNS (±0.7 kJ/mol):

isomer,relative enthalpy (kJ/mol)
FC[C@@H]1N[C@H]1S,0.0
FC[C@@H]1N[C@@H]1S,6.6

C6H7NO2 (±0.8 kJ/mol):

isomer,relative enthalpy (kJ/mol)
CC(=O)/C=C\[C@@H](O)C#N,0.0
CC(=O)/C=C/[C@@H](O)C#N,3.6

C9H16O2 (±0.9 kJ/mol):

isomer,relative enthalpy (kJ/mol)
CC(C)(C)[C@@H]1C[C@H](C=O)CO1,0.0
CC(C)(C)[C@@H]1C[C@@H](C=O)CO1,1.8